Electron affinities of radicals (computed, gas phase, 298.15 K, machine-learned potential, ±0.02 eV)

| radical | anion | electron affinity (eV) |
| --- | --- | --- |
| C#Cc1cc([NH])n[nH]1 | C#Cc1cc([NH-])n[nH]1 | 1.541 |
| C#Cc1cc([O])n[nH]1 | C#Cc1cc([O-])n[nH]1 | 2.253 |
| C=Cc1cc([O])[nH]n1 | C=Cc1cc([O-])[nH]n1 | 2.335 |
| C#Cc1cc([S])n[nH]1 | C#Cc1cc([S-])n[nH]1 | 2.369 |
| [S]c1ccc(S)s1 | [S-]c1ccc(S)s1 | 2.477 |
| C#CC1=CC(N)=N[N]1 | C#Cc1cc(N)n[n-]1 | 2.527 |
| C=CC1=N[N]C(O)=C1 | C=Cc1cc(O)[n-]n1 | 2.656 |
| C#CC1=CC(O)=N[N]1 | C#Cc1cc(O)n[n-]1 | 2.896 |
| C#CC1=CC(S)=N[N]1 | C#Cc1cc(S)n[n-]1 | 3.073 |
| [C]#Cc1cc(N)n[nH]1 | [C-]#Cc1cc(N)n[nH]1 | 3.269 |
| [C]#Cc1cc(O)n[nH]1 | [C-]#Cc1cc(O)n[nH]1 | 3.433 |